Bond dissociation enthalpy by substituent (computed, gas phase, 298.15 K, from a machine-learned potential, ±2 kJ/mol)

substituent      molecule                     product                              bond dissociation enthalpy (kJ/mol)
4-methoxyphenyl  C=CC(OC(=O)CF)c1ccc(OC)cc1   C=[C]C(OC(=O)CF)c1ccc(OC)cc1 + [H]   458.7
carboxy          C=CC(OC(=O)CF)C(=O)O         C=[C]C(OC(=O)CF)C(=O)O + [H]         464.0
cyclopropyl      C=CC(OC(=O)CF)C1CC1          C=[C]C(OC(=O)CF)C1CC1 + [H]          458.8
4-pyridyl        C=CC(OC(=O)CF)c1ccncc1       C=[C]C(OC(=O)CF)c1ccncc1 + [H]       460.2
fluoro           C=CC(F)OC(=O)CF              C=[C]C(F)OC(=O)CF + [H]              468.1
H                C=CCOC(=O)CF                 C=[C]COC(=O)CF + [H]                 459.9
4-cyanophenyl    C=CC(OC(=O)CF)c1ccc(C#N)cc1  C=[C]C(OC(=O)CF)c1ccc(C#N)cc1 + [H]  461.1

substituent      molecule                       product                                bond dissociation enthalpy (kJ/mol)
mercapto         CSc1cccc(NC(=O)CS)c1           CSc1cc[c]c(NC(=O)CS)c1 + [H]           477.2
vinyl            C=CCC(=O)Nc1cccc(SC)c1         C=CCC(=O)Nc1[c]ccc(SC)c1 + [H]         476.5
H                CSc1cccc(NC(C)=O)c1            CSc1cc[c]c(NC(C)=O)c1 + [H]            475.9
methylsulfonyl   CSc1cccc(NC(=O)CS(C)(=O)=O)c1  CSc1cc[c]c(NC(=O)CS(C)(=O)=O)c1 + [H]  479.0
tert-butyl       CSc1cccc(NC(=O)CC(C)(C)C)c1    CSc1cc[c]c(NC(=O)CC(C)(C)C)c1 + [H]    475.9
methylthio       CSCC(=O)Nc1cccc(SC)c1          CSCC(=O)Nc1[c]ccc(SC)c1 + [H]          477.2
amino            CSc1cccc(NC(=O)CN)c1           CSc1cc[c]c(NC(=O)CN)c1 + [H]           476.9
carboxy          CSc1cccc(NC(=O)CC(=O)O)c1      CSc1cc[c]c(NC(=O)CC(=O)O)c1 + [H]      478.0
methoxy          COCC(=O)Nc1cccc(SC)c1          COCC(=O)Nc1[c]ccc(SC)c1 + [H]          477.0
phenyl           CSc1cccc(NC(=O)Cc2ccccc2)c1    CSc1cc[c]c(NC(=O)Cc2ccccc2)c1 + [H]    477.1
trifluoromethyl  CSc1cccc(NC(=O)CC(F)(F)F)c1    CSc1cc[c]c(NC(=O)CC(F)(F)F)c1 + [H]    477.2
isopropyl        CSc1cccc(NC(=O)CC(C)C)c1       CSc1cc[c]c(NC(=O)CC(C)C)c1 + [H]       476.0